**Conformers (calculated, isolated molecules, atoms numbered as in the SMILES, hydrogens last, machine-learned potential, ±0.1 kcal/mol)**

**N/C=C\C=C/[N+](=O)[O-]**

| conformer | shape | energy above the lowest (kcal/mol) |
| --- | --- | --- |
| 1 | H9-N1-C2-C3 -163°; C2-C3-C4-C5 178°; C4-C5-N6-O7 -1° | 0.00 |
| 2 | H9-N1-C2-C3 31°; C2-C3-C4-C5 -32°; C4-C5-N6-O7 177°; hydrogen bond N1-H···O8 1.84 Å | 2.15 |

**CC(=O)N[C@@H]1CCN[C@@H]2CCN[C@@H]21**

| conformer | shape | energy above the lowest (kcal/mol) |
| --- | --- | --- |
| 1 | C1-C2-N4-C5 179°; C2-N4-C5-C6 -78°; N4 on C5 equatorial; C10 on C9 equatorial; N12 on C13 axial | 0.00 |
| 2 | C1-C2-N4-C5 -179°; C2-N4-C5-C6 -80°; N4 on C5 equatorial; C10 on C9 equatorial; N12 on C13 axial | 0.28 |
| 3 | C1-C2-N4-C5 173°; C2-N4-C5-C6 -87°; N4 on C5 equatorial; C10 on C9 equatorial; N12 on C13 axial | 1.97 |
| 4 | C1-C2-N4-C5 178°; C2-N4-C5-C6 -155°; N4 on C5 equatorial; C10 on C9 equatorial; N12 on C13 axial | 2.53 |
| 5 | C1-C2-N4-C5 -164°; C2-N4-C5-C6 -154°; hydrogen bond N4-H···N8 2.28 Å | 4.20 |

**CC(=O)N[C@@H]1CCN[C@@H]2CCN[C@H]21**

| conformer | shape | energy above the lowest (kcal/mol) |
| --- | --- | --- |
| 1 | C1-C2-N4-C5 -172°; C2-N4-C5-C6 -77°; N4 on C5 equatorial; C10 on C9 equatorial; N12 on C13 equatorial | 0.00 |
| 2 | C1-C2-N4-C5 -172°; C2-N4-C5-C6 -154°; N4 on C5 equatorial; C10 on C9 equatorial; N12 on C13 equatorial | 0.25 |
| 3 | C1-C2-N4-C5 172°; C2-N4-C5-C6 -81°; N4 on C5 equatorial; C10 on C9 equatorial; N12 on C13 equatorial | 1.44 |
| 4 | C1-C2-N4-C5 -178°; C2-N4-C5-C6 63°; N4 on C5 equatorial; C10 on C9 equatorial; N12 on C13 equatorial | 1.98 |
| 5 | C1-C2-N4-C5 11°; C2-N4-C5-C6 -146°; N4 on C5 equatorial; C10 on C9 equatorial; N12 on C13 equatorial | 2.10 |